# Isomers (calculated, isolated molecules, 298.15 K)

## C17H20N4O2 (±4 kJ/mol)

isomer	enthalpy above the lowest of these (kJ/mol)
CO[C@H]1C[C@H](C#CCc2nnon2)[C@H](NCc2ccccc2)C1	530
CNc1occ2c(C#C[C@H]3CCCN3)c(CN/C=N\O)ccc12	479
C#C[C@]1(NC(=O)[C@@]23CCCC[C@@H]2NCO3)Cc2ncc(C)nc21	324
CC(C)(C)[C@](Nc1ccccc1)(OC#N)c1cccnc1NO	281
CC(=O)N[C@H]1[C@H]2CO[C@@H](C#N)CC[C@@H]2[C@H]1/N=N/c1ccccc1	270
CC(C)[C@H](O)[C@H](CC(=O)c1ccccc1)/N=N/c1ccncn1	200
O=C(Oc1cccnc1)c1nncnc1CC1CCCCCC1	195
CC(=O)N[C@]1(N(C)C(=O)c2ccccc2)CCCc2c[nH]nc21	34
CC(=O)N1CCC[C@H](CNc2ccc(C=O)c3nccnc23)C1	33
CC(=O)N[C@H]1CCC[C@@](O)(/C=C/c2nccc3cnccc23)N1	32
COC(=O)c1cc(N)c(C#N)c2[nH]c(C)c(C[C@H]3CCNC3)c12	29
O=C(N[C@]12CCCC[C@@H]1OCCC2)c1ncnc2ccncc12	0

## C7H10N4 (±0.9 kJ/mol)

isomer	enthalpy above the lowest of these (kJ/mol)
N#C[C@H]1CCC[C@@H](N=[N+]=[N-])C1	2
N#C[C@H]1CCC[C@H](N=[N+]=[N-])C1	0

## C5H4F3NS (±1.9 kJ/mol)

isomer	enthalpy above the lowest of these (kJ/mol)
FC(F)(F)c1[nH]ccc1S	17
FC(F)(F)c1ccc(S)[nH]1	9
Cc1scnc1C(F)(F)F	0

## C7H7F3O (±0.9 kJ/mol)

isomer	enthalpy above the lowest of these (kJ/mol)
C#CC/C=C\COC(F)(F)F	11
C#CC/C=C/COC(F)(F)F	0

## C7H17NO2S (±2 kJ/mol)

isomer	enthalpy above the lowest of these (kJ/mol)
COC(CSC)(OC)N(C)C	128
CC(C)C[C@H](CN)S(C)(=O)=O	17
CC(C)C[C@H](N)CS(C)(=O)=O	12
CC(C)(C)[C@H](N)CS(C)(=O)=O	5
CCNS(=O)(=O)CC(C)(C)C	0

## C10H10ClNO (±1 kJ/mol)

isomer	enthalpy above the lowest of these (kJ/mol)
Cc1ccc([C@H]2C(=O)N[C@H]2Cl)cc1	3
Cc1ccc([C@H]2C(=O)N[C@@H]2Cl)cc1	0

## C14H15NO2 (±1.1 kJ/mol)

isomer	enthalpy above the lowest of these (kJ/mol)
CC(C)[C@H]1COC(=O)[C@H]1c1ccc(C#N)cc1	6
CC(C)[C@H]1COC(=O)[C@@H]1c1ccc(C#N)cc1	0

## C8H12O3S (±2 kJ/mol)

isomer	enthalpy above the lowest of these (kJ/mol)
C=CCC(=O)/C=C/CS(C)(=O)=O	104
COC(=O)C/C=C/C(=O)CSC	11
CSCC(=O)/C=C/COC(C)=O	0